## Calculated conformers (isolated molecules, atoms numbered as in the SMILES, hydrogens last, machine-learned potential, ±0.1 kcal/mol)

### C=C[C@@H](O/C=C/S(C)(=O)=O)c1ccccc1

conformer	shape	energy above the lowest (kcal/mol)
1	C1-C2-C3-O4 0°; C2-C3-O4-C5 -168°; C3-O4-C5-C6 -1°; C5-C6-S7-C8 109°; C2-C3-C11-C12 98°	0.00
2	C1-C2-C3-O4 -2°; C2-C3-O4-C5 -175°; C3-O4-C5-C6 177°; C5-C6-S7-C8 -110°; C2-C3-C11-C12 120°	1.31
3	C1-C2-C3-O4 130°; C2-C3-O4-C5 -76°; C3-O4-C5-C6 0°; C5-C6-S7-C8 110°; C2-C3-C11-C12 90°	1.31
4	C1-C2-C3-O4 -133°; C2-C3-O4-C5 -171°; C3-O4-C5-C6 -178°; C5-C6-S7-C8 111°; C2-C3-C11-C12 -77°	1.37

### C#CN1CC[C@@H](C)C1

conformer	shape	energy above the lowest (kcal/mol)
1	differs in other angles	0.00
2	differs in other angles	0.36

### COC(=O)[C@@H]1CN[C@@H](NC[C@@]23CCC[C@@H]2C[C@@H](O)C3)C1

conformer	shape	energy above the lowest (kcal/mol)
1	C1-O2-C3-O4 -1°; O2-C3-C5-C6 -96°; N7-C8-N9-C10 -165°; C8-N9-C10-C11 -153°; N9-C10-C11-C12 -173°; hydrogen bond O18-H···N9 1.83 Å	0.00
2	C1-O2-C3-O4 0°; O2-C3-C5-C6 177°; N7-C8-N9-C10 -167°; C8-N9-C10-C11 -154°; N9-C10-C11-C12 -169°; hydrogen bond O18-H···N9 1.86 Å	3.58
3	C1-O2-C3-O4 0°; O2-C3-C5-C6 -102°; N7-C8-N9-C10 -72°; C8-N9-C10-C11 171°; N9-C10-C11-C12 70°	5.23
4	C1-O2-C3-O4 -1°; O2-C3-C5-C6 -69°; N7-C8-N9-C10 -58°; C8-N9-C10-C11 176°; N9-C10-C11-C12 56°	6.15
5	C1-O2-C3-O4 1°; O2-C3-C5-C6 -152°; N7-C8-N9-C10 178°; C8-N9-C10-C11 174°; N9-C10-C11-C12 -62°	6.18